## Conformers of CP(C)c1c(NC(=O)c2nnc[nH]2)cccc1[P@](C)[C@@H](O)NN, calculated (gas phase, atoms numbered as in the SMILES, hydrogens last, machine-learned potential, ±0.1 kcal/mol)

| conformer | shape | relative energy (kcal/mol) |
| --- | --- | --- |
| 1 | C1-P2-C4-C5 48°; C4-C5-N6-C7 174°; C5-N6-C7-O8 1°; N6-C7-C9-N10 0°; C16-C17-P18-C19 -3°; hydrogen bond N6-H···N10 2.27 Å | 0.00 |
| 2 | C1-P2-C4-C5 -121°; C4-C5-N6-C7 177°; C5-N6-C7-O8 1°; N6-C7-C9-N10 0°; C16-C17-P18-C19 26° | 0.12 |
| 3 | C1-P2-C4-C5 129°; C4-C5-N6-C7 -176°; C5-N6-C7-O8 0°; N6-C7-C9-N10 0°; C16-C17-P18-C19 21° | 0.40 |
| 4 | C1-P2-C4-C5 46°; C4-C5-N6-C7 -174°; C5-N6-C7-O8 1°; N6-C7-C9-N10 -1°; C16-C17-P18-C19 124°; hydrogen bond N6-H···N10 2.27 Å | 0.59 |
| 5 | C1-P2-C4-C5 -54°; C4-C5-N6-C7 -173°; C5-N6-C7-O8 -2°; N6-C7-C9-N10 0°; C16-C17-P18-C19 -120°; hydrogen bond N6-H···N10 2.25 Å | 4.14 |